Isomers of C8H15NO2, calculated (gas phase, 298.15 K, from a machine-learned potential, ±0.2 kcal/mol)

isomer	ΔH relative to the lowest isomer listed (kcal/mol)
C=C[C@H](N)OC/C=C\COC	1.9
C=C[C@H](N)OC/C=C/COC	0.0